## Effects of one substituent (calculated, isolated molecules, 298.15 K, from a machine-learned potential, ±3 kJ/mol)

### Addition of hydrogen cyanide to the carbonyl group with C#N

substituent: molecule | product | reaction enthalpy (kJ/mol)
carbamoyl: CC(=O)Oc1cccc(C(=O)CC(N)=O)c1 | CC(=O)Oc1cccc(C(O)(C#N)CC(N)=O)c1 | -53
methoxycarbonyl: COC(=O)CC(=O)c1cccc(OC(C)=O)c1 | COC(=O)CC(O)(C#N)c1cccc(OC(C)=O)c1 | -49
methoxy: COCC(=O)c1cccc(OC(C)=O)c1 | COCC(O)(C#N)c1cccc(OC(C)=O)c1 | -49
fluoro: CC(=O)Oc1cccc(C(=O)CF)c1 | CC(=O)Oc1cccc(C(O)(C#N)CF)c1 | -49
dimethylamino: CC(=O)Oc1cccc(C(=O)CN(C)C)c1 | CC(=O)Oc1cccc(C(O)(C#N)CN(C)C)c1 | -49
aminomethyl: CC(=O)Oc1cccc(C(=O)CCN)c1 | CC(=O)Oc1cccc(C(O)(C#N)CCN)c1 | -48
amino: CC(=O)Oc1cccc(C(=O)CN)c1 | CC(=O)Oc1cccc(C(O)(C#N)CN)c1 | -47
mercapto: CC(=O)Oc1cccc(C(=O)CS)c1 | CC(=O)Oc1cccc(C(O)(C#N)CS)c1 | -47
chloro: CC(=O)Oc1cccc(C(=O)CCl)c1 | CC(=O)Oc1cccc(C(O)(C#N)CCl)c1 | -46
acetamido: CC(=O)NCC(=O)c1cccc(OC(C)=O)c1 | CC(=O)NCC(O)(C#N)c1cccc(OC(C)=O)c1 | -46
nitro: CC(=O)Oc1cccc(C(=O)C[N+](=O)[O-])c1 | CC(=O)Oc1cccc(C(O)(C#N)C[N+](=O)[O-])c1 | -45
carboxy: CC(=O)Oc1cccc(C(=O)CC(=O)O)c1 | CC(=O)Oc1cccc(C(O)(C#N)CC(=O)O)c1 | -43
methylsulfonyl: CC(=O)Oc1cccc(C(=O)CS(C)(=O)=O)c1 | CC(=O)Oc1cccc(C(O)(C#N)CS(C)(=O)=O)c1 | -43
bromo: CC(=O)Oc1cccc(C(=O)CBr)c1 | CC(=O)Oc1cccc(C(O)(C#N)CBr)c1 | -43
methylthio: CSCC(=O)c1cccc(OC(C)=O)c1 | CSCC(O)(C#N)c1cccc(OC(C)=O)c1 | -42
vinyl: C=CCC(=O)c1cccc(OC(C)=O)c1 | C=CCC(O)(C#N)c1cccc(OC(C)=O)c1 | -41
ethynyl: C#CCC(=O)c1cccc(OC(C)=O)c1 | C#CCC(O)(C#N)c1cccc(OC(C)=O)c1 | -41
cyclopropyl: CC(=O)Oc1cccc(C(=O)CC2CC2)c1 | CC(=O)Oc1cccc(C(O)(C#N)CC2CC2)c1 | -41
acetoxy: CC(=O)OCC(=O)c1cccc(OC(C)=O)c1 | CC(=O)OCC(O)(C#N)c1cccc(OC(C)=O)c1 | -39
ethyl: CCCC(=O)c1cccc(OC(C)=O)c1 | CCCC(O)(C#N)c1cccc(OC(C)=O)c1 | -38
hydroxy: CC(=O)Oc1cccc(C(=O)CO)c1 | CC(=O)Oc1cccc(C(O)(C#N)CO)c1 | -38
methyl: CCC(=O)c1cccc(OC(C)=O)c1 | CCC(O)(C#N)c1cccc(OC(C)=O)c1 | -37
hydroxymethyl: CC(=O)Oc1cccc(C(=O)CCO)c1 | CC(=O)Oc1cccc(C(O)(C#N)CCO)c1 | -37
cyano: CC(=O)Oc1cccc(C(=O)CC#N)c1 | CC(=O)Oc1cccc(C(O)(C#N)CC#N)c1 | -34
H: CC(=O)Oc1cccc(C(C)=O)c1 | CC(=O)Oc1cccc(C(C)(O)C#N)c1 | -34
trifluoromethyl: CC(=O)Oc1cccc(C(=O)CC(F)(F)F)c1 | CC(=O)Oc1cccc(C(O)(C#N)CC(F)(F)F)c1 | -32
isopropyl: CC(=O)Oc1cccc(C(=O)CC(C)C)c1 | CC(=O)Oc1cccc(C(O)(C#N)CC(C)C)c1 | -31
tert-butyl: CC(=O)Oc1cccc(C(=O)CC(C)(C)C)c1 | CC(=O)Oc1cccc(C(O)(C#N)CC(C)(C)C)c1 | -27

### Deprotonation enthalpy

substituent: molecule | product | deprotonation enthalpy (kJ/mol)
cyano: CS(=O)(=O)C(C#N)NC(=O)c1ccccc1 | CS(=O)(=O)C(C#N)[N-]C(=O)c1ccccc1 | 1357
nitro: CS(=O)(=O)C(NC(=O)c1ccccc1)[N+](=O)[O-] | CS(=O)(=O)C([N-]C(=O)c1ccccc1)[N+](=O)[O-] | 1358
methylsulfonyl: CS(=O)(=O)C(NC(=O)c1ccccc1)S(C)(=O)=O | CS(=O)(=O)C([N-]C(=O)c1ccccc1)S(C)(=O)=O | 1359
carboxy: CS(=O)(=O)C(NC(=O)c1ccccc1)C(=O)O | CS(=O)(=O)C([N-]C(=O)c1ccccc1)C(=O)O | 1361
trifluoromethyl: CS(=O)(=O)C(NC(=O)c1ccccc1)C(F)(F)F | CS(=O)(=O)C([N-]C(=O)c1ccccc1)C(F)(F)F | 1369
bromo: CS(=O)(=O)C(Br)NC(=O)c1ccccc1 | CS(=O)(=O)C(Br)[N-]C(=O)c1ccccc1 | 1374
hydroxy: CS(=O)(=O)C(O)NC(=O)c1ccccc1 | CS(=O)(=O)C(O)[N-]C(=O)c1ccccc1 | 1376
chloro: CS(=O)(=O)C(Cl)NC(=O)c1ccccc1 | CS(=O)(=O)C(Cl)[N-]C(=O)c1ccccc1 | 1377
methylthio: CSC(NC(=O)c1ccccc1)S(C)(=O)=O | CSC([N-]C(=O)c1ccccc1)S(C)(=O)=O | 1383
fluoro: CS(=O)(=O)C(F)NC(=O)c1ccccc1 | CS(=O)(=O)C(F)[N-]C(=O)c1ccccc1 | 1384
mercapto: CS(=O)(=O)C(S)NC(=O)c1ccccc1 | CS(=O)(=O)C(S)[N-]C(=O)c1ccccc1 | 1385
acetoxy: CC(=O)OC(NC(=O)c1ccccc1)S(C)(=O)=O | CC(=O)OC([N-]C(=O)c1ccccc1)S(C)(=O)=O | 1388
formyl: CS(=O)(=O)C(C=O)NC(=O)c1ccccc1 | CS(=O)(=O)C(C=O)[N-]C(=O)c1ccccc1 | 1389
methoxy: COC(NC(=O)c1ccccc1)S(C)(=O)=O | COC([N-]C(=O)c1ccccc1)S(C)(=O)=O | 1390
carbamoyl: CS(=O)(=O)C(NC(=O)c1ccccc1)C(N)=O | CS(=O)(=O)C([N-]C(=O)c1ccccc1)C(N)=O | 1391
acetamido: CC(=O)NC(NC(=O)c1ccccc1)S(C)(=O)=O | CC(=O)NC([N-]C(=O)c1ccccc1)S(C)(=O)=O | 1392
ethynyl: C#CC(NC(=O)c1ccccc1)S(C)(=O)=O | C#CC([N-]C(=O)c1ccccc1)S(C)(=O)=O | 1394
acetyl: CC(=O)C(NC(=O)c1ccccc1)S(C)(=O)=O | CC(=O)C([N-]C(=O)c1ccccc1)S(C)(=O)=O | 1395
amino: CS(=O)(=O)C(N)NC(=O)c1ccccc1 | CS(=O)(=O)C(N)[N-]C(=O)c1ccccc1 | 1398
dimethylamino: CN(C)C(NC(=O)c1ccccc1)S(C)(=O)=O | CN(C)C([N-]C(=O)c1ccccc1)S(C)(=O)=O | 1401
vinyl: C=CC(NC(=O)c1ccccc1)S(C)(=O)=O | C=CC([N-]C(=O)c1ccccc1)S(C)(=O)=O | 1402
cyclopropyl: CS(=O)(=O)C(NC(=O)c1ccccc1)C1CC1 | CS(=O)(=O)C([N-]C(=O)c1ccccc1)C1CC1 | 1403
tert-butyl: CC(C)(C)C(NC(=O)c1ccccc1)S(C)(=O)=O | CC(C)(C)C([N-]C(=O)c1ccccc1)S(C)(=O)=O | 1403
hydroxymethyl: CS(=O)(=O)C(CO)NC(=O)c1ccccc1 | CS(=O)(=O)C(CO)[N-]C(=O)c1ccccc1 | 1404
aminomethyl: CS(=O)(=O)C(CN)NC(=O)c1ccccc1 | CS(=O)(=O)C(CN)[N-]C(=O)c1ccccc1 | 1406
methoxycarbonyl: COC(=O)C(NC(=O)c1ccccc1)S(C)(=O)=O | COC(=O)C([N-]C(=O)c1ccccc1)S(C)(=O)=O | 1406
isopropyl: CC(C)C(NC(=O)c1ccccc1)S(C)(=O)=O | CC(C)C([N-]C(=O)c1ccccc1)S(C)(=O)=O | 1407
H: CS(=O)(=O)CNC(=O)c1ccccc1 | CS(=O)(=O)C[N-]C(=O)c1ccccc1 | 1408
methyl: CC(NC(=O)c1ccccc1)S(C)(=O)=O | CC([N-]C(=O)c1ccccc1)S(C)(=O)=O | 1408
ethyl: CCC(NC(=O)c1ccccc1)S(C)(=O)=O | CCC([N-]C(=O)c1ccccc1)S(C)(=O)=O | 1412

### Proton affinity

substituent: molecule | product | proton affinity (kJ/mol)
nitro: N#CC(C[N+](=O)[O-])C(=O)O | [NH+]#CC(C[N+](=O)[O-])C(=O)O | 768
trifluoromethoxy: N#CC(COC(F)(F)F)C(=O)O | [NH+]#CC(COC(F)(F)F)C(=O)O | 769
4-cyanophenyl: N#Cc1ccc(CC(C#N)C(=O)O)cc1 | N#Cc1ccc(CC(C#[NH+])C(=O)O)cc1 | 777
cyanomethyl: N#CCCC(C#N)C(=O)O | N#CCCC(C#[NH+])C(=O)O | 782
H: CC(C#N)C(=O)O | CC(C#[NH+])C(=O)O | 785
acetamido: CC(=O)NCC(C#N)C(=O)O | CC(=O)NCC(C#[NH+])C(=O)O | 790
4-fluorophenyl: N#CC(Cc1ccc(F)cc1)C(=O)O | [NH+]#CC(Cc1ccc(F)cc1)C(=O)O | 793
dimethylamino: CN(C)CC(C#N)C(=O)O | CN(C)CC(C#[NH+])C(=O)O | 798
phenoxy: N#CC(COc1ccccc1)C(=O)O | [NH+]#CC(COc1ccccc1)C(=O)O | 798
2-hydroxyethyl: N#CC(CCCO)C(=O)O | [NH+]#CC(CCCO)C(=O)O | 816